# Computed torsional profiles (isolated molecules, the rest relaxed at each angle, atoms numbered as in the SMILES, hydrogens last, ±0.004 eV)

## c1coc(-c2cnc[nH]2)c1

O3-C4-C5-C6 angle (degrees): torsional energy (eV)
-165: 0.006
-150: 0.023
-135: 0.052
-120: 0.087
-105: 0.123
-90: 0.145
-75: 0.145
-60: 0.123
-45: 0.093
-30: 0.068
-15: 0.055
0: 0.051
15: 0.055
30: 0.068
45: 0.093
60: 0.123
75: 0.145
90: 0.145
105: 0.123
120: 0.087
135: 0.052
150: 0.023
165: 0.006
180: 0.000

## C[C@@H](N=O)c1ccco1

C1-C2-C5-C6 angle (degrees): torsional energy (eV)
-165: 0.054
-150: 0.060
-135: 0.061
-120: 0.054
-105: 0.052
-90: 0.057
-75: 0.061
-60: 0.050
-45: 0.028
-30: 0.009
-15: 0.000
0: 0.005
15: 0.026
30: 0.065
45: 0.117
60: 0.170
75: 0.174
90: 0.123
105: 0.073
120: 0.036
135: 0.016
150: 0.012
165: 0.023
180: 0.041

## CC(C)C1=C[C@@H](c2ccco2)C1

C1-C2-C4-C5 angle (degrees): torsional energy (eV)
-165: 0.063
-150: 0.028
-135: 0.005
-120: 0.000
-105: 0.014
-90: 0.044
-75: 0.077
-60: 0.090
-45: 0.069
-30: 0.035
-15: 0.010
0: 0.002
15: 0.015
30: 0.044
45: 0.079
60: 0.093
75: 0.073
90: 0.044
105: 0.023
120: 0.018
135: 0.027
150: 0.050
165: 0.078
180: 0.089

## CC(=O)OC1=CCC1

C1-C2-O4-C5 angle (degrees): torsional energy (eV)
-165: 0.011
-150: 0.062
-135: 0.149
-120: 0.251
-105: 0.337
-90: 0.375
-75: 0.365
-60: 0.329
-45: 0.292
-30: 0.247
-15: 0.224
0: 0.278
15: 0.224
30: 0.247
45: 0.292
60: 0.329
75: 0.365
90: 0.375
105: 0.337
120: 0.251
135: 0.149
150: 0.062
165: 0.011
180: 0.000